## Geometry (computed, gas phase, Å, at the energy minimum)

### CCc1ccccc1[C@@H](C)[C@@]12CCSC[C@H](/C=N/O)C[C@H]1CCS2, C20H29NOS2

53
CCc1ccccc1[C@@H](C)[C@@]12CCSC[C@H](/C=N/O)C[C@H]1CCS2
H 2.963 1.448 0.526
C -1.519 -2.277 -1.071
H -0.003 2.017 -1.379
C 1.568 -0.528 1.445
C 2.890 -2.174 2.662
C 0.081 0.003 -2.178
H -1.762 -3.254 -0.653
H 1.314 -1.805 -4.065
S -3.138 -1.463 -1.020
H -0.633 -0.672 -2.656
H 0.108 1.514 3.607
C -2.923 0.158 -1.790
H -2.281 1.121 3.164
H -1.201 -2.459 -2.097
H 0.110 -2.407 0.316
S 1.827 -1.954 -1.723
C -0.655 1.305 -1.889
H 2.294 1.681 -1.083
H 2.454 -2.363 4.761
H -1.917 -0.299 2.193
H -1.740 0.774 -0.087
C -1.565 0.312 3.024
H -3.939 0.555 -1.756
H 0.732 -0.607 4.729
H 3.666 -2.927 2.660
C 1.197 0.180 -3.206
H 3.110 -1.744 0.583
C -1.954 1.138 -1.091
C 2.214 -1.859 3.836
H -0.909 1.761 -2.852
C 0.899 -0.192 2.635
H -2.979 3.012 -1.796
C 1.242 -0.873 3.811
H -2.667 0.044 -2.844
H -0.901 -1.022 0.548
H -3.316 4.519 1.095
H 3.278 0.254 -0.735
C 1.865 -1.177 -3.367
H 0.506 0.903 0.319
H -0.200 1.529 1.896
C 2.527 0.932 -0.328
H -1.572 -0.313 3.916
O -3.294 4.254 0.173
C 1.282 0.166 0.122
H 2.896 -1.101 -3.703
C -0.167 0.875 2.765
H 1.921 0.921 -2.878
N -2.680 2.993 0.234
C 0.636 -0.769 -0.952
C -0.426 -1.626 -0.223
H 0.784 0.522 -4.157
C 2.572 -1.504 1.490
C -2.597 2.477 -0.927

Rotational constants (GHz): 0.242, 0.184, 0.142

### CN(C)c1ccc(O[C@@H]2CCN[C@H](Cl)C2)c2cnccc12, C16H20ClN3O

41
CN(C)c1ccc(O[C@@H]2CCN[C@H](Cl)C2)c2cnccc12
H 0.684 -5.345 -2.570
C 1.339 1.499 -2.009
C -1.801 -3.900 -0.911
H 0.590 -5.079 -0.840
H 0.249 3.804 4.384
C 0.009 -0.267 0.983
H 1.871 -3.229 -1.873
C 0.266 2.101 1.526
H 0.545 -2.898 -2.988
C 0.138 -2.347 -0.969
C -0.913 4.120 2.060
H -0.458 0.623 2.877
N 1.766 2.673 -2.420
C -1.381 -2.444 -1.062
H -0.289 -1.244 1.330
H 0.477 -2.636 0.031
H -1.694 -2.084 -2.045
H 2.125 4.634 -1.873
C 0.447 -0.066 -0.300
H -0.902 4.345 0.998
C -0.086 0.823 1.883
H 1.379 0.687 -2.722
C 0.777 2.316 0.207
H 1.298 4.402 0.441
O 0.583 -1.026 -1.254
H -1.889 3.684 2.310
N 0.180 3.213 2.401
C 0.842 1.242 -0.707
H -1.866 -1.827 -0.307
H -0.794 5.049 2.617
Cl -3.575 -4.021 -1.066
C 1.270 3.563 -0.237
H -1.562 -4.262 0.090
C 0.788 -3.262 -1.987
C 1.739 3.687 -1.519
N -1.189 -4.796 -1.863
H -1.521 -4.560 -2.793
H 0.961 2.217 4.060
C 0.138 2.884 3.812
H -0.807 2.412 4.116
C 0.268 -4.687 -1.809

Rotational constants (GHz): 0.485, 0.138, 0.119

### C[C@@H](OC(F)(F)c1cc(S)ns1)N(O)[Si](C)(C)C, C9H16F2N2O2S2Si

34
C[C@@H](OC(F)(F)c1cc(S)ns1)N(O)[Si](C)(C)C
O 1.367 1.303 1.784
C 2.477 -0.658 -0.760
C -2.075 -0.241 -0.015
H -3.068 -0.514 0.348
H 1.313 2.887 -1.703
H -2.767 1.905 2.456
C 0.894 1.149 -0.519
H -1.933 -0.898 3.267
F 3.573 -0.908 -1.503
H 0.897 -1.042 -3.157
C -0.209 -2.769 -2.280
F 2.857 -0.904 0.537
H -0.573 -1.708 2.482
H -0.285 -0.354 3.581
C 1.393 -1.630 -1.126
S 0.833 -2.857 -0.091
H 2.087 0.673 1.896
O 2.198 0.650 -0.937
H -0.862 -2.319 -4.442
C 0.727 -1.699 -2.318
C -0.953 -0.741 2.812
H 0.144 0.729 -1.192
H -1.937 2.768 1.162
S -1.307 -3.229 -3.570
C -1.796 2.065 1.984
H 0.033 3.102 -0.494
H -2.214 0.486 -0.817
N -0.257 -3.463 -1.161
H -1.138 2.530 2.718
N 0.554 0.683 0.779
H -1.626 -1.141 -0.438
H 1.728 3.047 0.013
C 1.003 2.647 -0.689
Si -1.075 0.451 1.395

Rotational constants (GHz): 0.408, 0.257, 0.209

### N#Cc1ccc(/C=C/[C@@H](O)Cl)cc1, C10H8ClNO

21
N#Cc1ccc(/C=C/[C@@H](O)Cl)cc1
H 0.345 -2.054 0.200
C 0.341 0.113 0.025
H -0.287 3.456 0.077
H -1.674 -4.606 0.148
H 2.303 -0.746 -0.073
C 2.400 1.390 -0.087
H 3.478 1.427 -0.144
C -0.306 -1.202 0.047
C -0.379 1.314 0.075
C -2.213 -2.785 -0.092
C 2.343 3.840 -0.090
N 2.887 4.862 -0.124
C 1.668 2.576 -0.049
H -2.314 -0.623 -0.301
C -1.611 -1.425 -0.124
C 0.273 2.533 0.035
H -2.775 -2.995 -1.001
Cl -3.504 -2.803 1.199
H -1.456 1.297 0.161
C 1.735 0.174 -0.046
O -1.254 -3.743 0.163

Rotational constants (GHz): 2.561, 0.235, 0.219

### CCONCN(C)c1nccn1CS[C@@H]1N[C@H]1C(C)=O, C12H21N5O2S

41
CCONCN(C)c1nccn1CS[C@@H]1N[C@H]1C(C)=O
C 4.747 -1.379 1.050
H 5.106 -1.963 0.215
H -7.131 2.137 -1.527
C -0.025 2.189 1.534
H -5.295 -0.262 -2.037
H -6.480 1.668 -3.101
C 3.319 -0.945 1.042
H -1.722 -1.575 -1.927
H 2.625 0.808 -0.997
C 1.149 1.659 1.090
N -3.489 0.859 -0.672
H -0.442 -1.603 -0.707
H 1.243 0.042 -1.826
C -6.792 1.295 -2.127
H 5.377 -3.771 2.295
H 6.347 -3.071 3.620
H 2.838 -0.862 2.008
O 5.224 -0.815 3.281
N -1.079 1.735 0.770
H -0.179 2.864 2.357
H 2.167 1.775 1.415
N 0.817 0.868 0.007
N 4.382 0.003 0.746
O -4.603 1.525 -1.279
H -7.627 0.611 -2.268
H 4.561 0.538 1.596
N -1.195 0.297 -1.178
S 2.287 -1.442 -0.320
C -0.540 0.947 -0.133
C -1.387 -1.143 -0.985
H 6.908 -2.994 1.932
C -5.652 0.582 -1.440
H -2.131 2.030 -1.817
C -2.388 0.986 -1.628
C 5.336 -1.641 2.401
H -2.129 -1.359 -0.215
C 1.736 0.195 -0.868
H -3.252 1.440 0.129
H -2.718 0.526 -2.560
H -5.951 0.199 -0.462
C 6.037 -2.954 2.587

Rotational constants (GHz): 0.968, 0.103, 0.098

### CC(=O)O[C@@H]1C=CCC[C@@H]1O, C8H12O3

23
CC(=O)O[C@@H]1C=CCC[C@@H]1O
H -0.178 1.434 -3.128
H 2.964 -0.767 2.317
H -0.745 -1.643 0.587
H -1.480 2.225 -1.039
O -0.087 -0.967 2.702
C -1.293 0.332 -0.075
O 0.891 -0.410 0.749
C -0.298 -0.821 0.028
C -0.719 0.768 -2.455
C 2.167 -0.128 2.690
C -0.048 -0.573 -2.435
H 0.179 1.717 -0.734
H 2.102 -0.202 3.769
H 0.659 -2.238 -1.368
C 0.152 -1.283 -1.323
O -1.521 0.970 1.163
H 2.392 0.893 2.392
H -2.225 -0.107 -0.456
H -1.721 0.657 -2.880
H 0.282 -0.982 -3.383
H -1.532 0.301 1.856
C 0.863 -0.549 2.083
C -0.804 1.372 -1.059

Rotational constants (GHz): 2.048, 0.785, 0.679